Computed tautomeric equilibria (isolated molecules, 298.15 K, ±1.7 kJ/mol)

tautomer A	tautomer B	ΔH (A to B) (kJ/mol)	ΔG (A to B) (kJ/mol)	B at equilibrium (%)
CCSc1n[nH]c(=O)s1	CCSc1nnc(O)s1	48	49	<1